Calculated positions (Å), displacements from the relaxed shape (Å), forces (eV/Å, ±0.009) and work on the way back, half of force times distance (eV), distorted molecules. Atoms in the order of the SMILES, hydrogens last

# COC(=O)c1cc(SC)no1

atom	x (Å)	y (Å)	z (Å)	dx (Å)	dy (Å)	dz (Å)	Fx (eV/Å)	Fy (eV/Å)	Fz (eV/Å)	work (eV)
C1	0.367	-2.837	3.013	-0.002	0.043	0.150	-0.508	-2.246	-4.678	0.399
O2	0.537	-1.850	1.967	0.027	-0.100	-0.022	-1.797	1.643	-0.743	0.098
C3	-0.461	-1.730	1.049	-0.015	-0.079	-0.019	1.166	1.766	0.282	0.081
O4	-1.402	-2.477	0.927	-0.033	-0.064	-0.009	0.775	0.840	-0.070	0.039
C5	-0.142	-0.349	0.252	0.113	0.129	0.061	-14.269	-11.428	-3.819	1.660
C6	-1.081	-0.116	-0.896	-0.079	-0.051	-0.036	7.753	5.199	2.244	0.479
C7	-0.322	1.213	-1.519	0.002	0.105	-0.224	3.615	-11.393	13.657	2.124
S8	-0.752	2.255	-2.493	0.046	0.139	0.134	-4.414	4.726	-6.435	0.204
C9	0.403	3.506	-2.437	-0.079	0.129	0.088	3.634	-14.725	-14.401	1.727
N10	0.750	1.288	-0.445	0.015	-0.073	0.113	0.661	4.986	-4.715	0.443
O11	0.820	0.262	0.478	0.036	-0.084	0.081	6.001	5.684	0.022	0.130
H12	-0.661	-2.885	3.449	-0.088	-0.064	0.049	1.345	0.501	0.165	0.071
H13	0.493	-3.730	2.273	0.092	0.071	-0.016	-0.381	0.383	2.352	0.023
H14	1.312	-2.626	3.416	0.104	0.193	-0.129	0.516	-0.452	2.278	0.164
H15	-1.887	-0.553	-1.313	0.003	-0.030	-0.058	-2.395	-1.739	-0.691	-0.043
H16	0.345	3.973	-3.240	0.072	-0.103	0.091	-1.095	5.062	-6.546	0.598
H17	1.539	2.943	-2.684	0.076	0.010	-0.025	-2.892	1.332	0.972	0.115
H18	0.497	3.833	-1.705	0.062	-0.052	-0.138	2.281	9.856	20.124	1.574

Sum of the work: 9.887 eV. Energy above the relaxed shape: 9.496 eV

# CSc1ccc(P(C)(C)=O)cc1

atom	x (Å)	y (Å)	z (Å)	dx (Å)	dy (Å)	dz (Å)	Fx (eV/Å)	Fy (eV/Å)	Fz (eV/Å)	work (eV)
C1	1.439	-4.474	0.091	0.004	0.010	0.007	-0.297	-0.374	-0.415	0.004
S2	2.471	-3.030	0.002	-0.012	0.001	0.007	0.717	0.257	-0.013	0.004
C3	1.345	-1.697	-0.010	0.019	0.015	-0.013	-1.105	-0.739	0.190	0.017
C4	-0.049	-1.888	0.023	0.008	-0.012	-0.030	0.149	1.446	-0.043	0.007
C5	-0.891	-0.780	0.019	0.000	-0.018	-0.035	0.288	1.038	0.147	0.012
C6	-0.365	0.559	0.007	-0.001	0.033	0.002	-0.875	-2.152	-0.008	0.035
P7	-1.534	1.884	0.045	-0.012	-0.020	0.034	0.700	2.073	-1.467	0.050
C8	-1.011	2.999	1.361	-0.022	0.033	-0.003	0.416	-1.200	0.700	0.025
C9	-1.148	2.868	-1.506	-0.002	0.026	-0.026	-0.929	-1.124	1.216	0.029
O10	-2.937	1.483	0.117	-0.010	0.020	0.011	-0.757	-0.514	0.191	0.000
C11	1.004	0.693	-0.044	-0.022	0.009	0.001	0.777	-0.030	0.344	0.009
C12	1.842	-0.406	-0.019	-0.019	0.012	0.027	0.254	-0.455	-0.326	0.010
H13	0.787	-4.537	-0.794	0.001	0.021	-0.008	0.242	-0.104	0.365	0.002
H14	0.846	-4.474	0.997	-0.001	0.018	-0.001	-0.127	-0.029	0.122	0.000
H15	2.117	-5.338	0.116	0.003	-0.006	0.025	-0.202	0.332	-0.081	0.002
H16	-0.517	-2.832	0.083	-0.020	0.029	-0.009	-0.123	-0.952	-0.050	0.012
H17	-1.973	-0.916	0.056	-0.007	-0.036	-0.039	0.328	0.108	-0.013	0.003
H18	-1.095	2.417	2.303	0.023	-0.011	0.002	-0.240	0.555	-0.374	0.006
H19	0.040	3.256	1.280	-0.015	-0.002	0.022	0.147	0.140	-0.223	0.004
H20	-1.616	3.888	1.365	-0.002	0.030	-0.014	-0.290	0.231	0.115	-0.003
H21	-0.119	3.134	-1.530	-0.026	0.014	-0.008	0.863	0.203	-0.113	0.009
H22	-1.767	3.754	-1.506	-0.007	0.012	-0.009	-0.169	0.196	-0.028	-0.002
H23	-1.409	2.228	-2.342	-0.019	-0.002	0.003	0.028	0.031	-0.188	0.001
H24	1.507	1.636	-0.029	0.041	-0.037	0.053	-0.087	0.657	-0.086	0.016
H25	2.912	-0.316	-0.049	-0.023	-0.030	0.033	0.294	0.406	0.037	0.009

Sum of the work: 0.263 eV. Energy above the relaxed shape: 0.268 eV